**Calculated geometry (isolated molecules, Å, at the energy minimum)**

13
C5H7F
F 1.2407 -1.5479 -2.5612
H -1.8075 0.1069 2.3505
H 1.0464 0.9589 1.6153
C -0.8209 0.5323 2.4756
C 0.3157 -0.5699 -2.2021
H 1.6287 0.4093 -0.7352
C 0.0633 0.5257 1.4717
C 0.6435 -0.0260 -0.8587
H -1.1996 -0.4871 0.0251
H 0.3640 0.2022 -2.9703
C -0.2201 -0.0396 0.1638
H -0.6732 -1.0263 -2.2110
H -0.5809 0.9615 3.4365
SMILES: C=C/C=C/CF

17
C6H10O
C 1.4811 0.3127 1.6690
O -0.8942 -0.2806 -2.3916
C 0.6027 -0.4716 -0.4953
H -2.5510 0.3927 -1.3465
C 0.4781 -0.3203 0.8293
H -0.4158 -0.6887 1.3243
C -0.4233 -1.1305 -1.3614
H 0.4686 0.1104 3.5090
H -1.2609 -1.4811 -0.7459
H 1.4877 -0.0949 -0.9983
H -2.0242 1.3508 -2.7485
H -1.1132 1.4281 -1.2244
C 1.3500 0.4656 2.9917
C -1.6830 0.7774 -1.8918
H 2.1158 0.9449 3.5825
H 0.0077 -1.9900 -1.8740
H 2.3738 0.6751 1.1718
SMILES: C=C/C=C/COC

10
C4H5Cl
H 1.6896 2.2545 -0.1337
H -2.2625 -0.3967 -0.0413
H 2.2937 0.5171 0.0412
C 1.4624 1.2026 -0.0524
H 0.6527 -1.3673 0.1366
C 0.2000 0.7588 -0.0630
H -0.6180 1.4636 -0.1557
C -1.4177 -1.0632 0.0437
C -0.1496 -0.6456 0.0473
Cl -1.8507 -2.7239 0.1773
SMILES: C=C/C=C/Cl

11
C4H6O
C -0.0339 0.7671 0.6865
H -0.0320 -2.0963 -1.9719
C 0.8743 1.0473 1.6288
H -0.9179 1.3894 0.6007
H -1.7450 0.0274 -1.2782
H 0.7442 1.8793 2.3037
C -0.8562 -0.5788 -1.1782
C 0.0777 -0.3327 -0.2514
O -0.8332 -1.5805 -2.0939
H 1.7663 0.4453 1.7423
H 0.9558 -0.9676 -0.1884
SMILES: C=C/C=C/O

11
C4H6O
C 0.5536 0.1351 1.6088
H 1.5629 -0.6654 -0.0070
C -0.2684 -0.3346 -1.9714
C -0.3933 0.0034 -0.6814
H 0.6387 -0.7931 -2.3414
C 0.6401 -0.2029 0.3141
H -1.2026 0.8767 1.5953
H -1.0658 -0.1601 -2.6773
O -0.4990 0.7256 2.2306
H 1.3620 -0.0445 2.3003
H -1.3281 0.4597 -0.3706
SMILES: C=C/C=C\O

16
C5H8O2S
H -0.4904 2.0092 -1.7970
H -1.6507 3.1500 -1.0542
H -1.4870 -0.7948 -0.0293
C 0.6053 -0.6382 0.3870
C -1.3704 2.1052 -1.1680
H 2.4580 -3.5270 0.3534
H -2.2064 1.5329 -1.5606
S -0.9873 1.5263 0.4561
C -0.6357 -0.1713 0.2101
O -2.1842 1.6132 1.2398
H 1.3866 0.0663 0.6497
H 3.0076 -1.7982 0.7096
H 0.1705 -2.7346 0.0061
O 0.2133 2.1818 0.8851
C 0.9610 -2.0398 0.2618
C 2.2099 -2.4810 0.4505
SMILES: C=C/C=C/S(C)(=O)=O